Conformers of O=C(O)[C@H](NBr)c1ccco1 (calculated, isolated molecules, atoms numbered as in the SMILES, hydrogens last, machine-learned potential, ±0.4 kJ/mol):

conformer	shape	ΔE (kJ/mol)
1	O1-C2-O3-H12 1°; O1-C2-C4-N5 36°; C2-C4-N5-Br6 65°; C2-C4-C7-C8 33°	0.00
2	O1-C2-O3-H12 178°; O1-C2-C4-N5 -162°; C2-C4-N5-Br6 83°; C2-C4-C7-C8 -3°	4.75
3	O1-C2-O3-H12 1°; O1-C2-C4-N5 -144°; C2-C4-N5-Br6 58°; C2-C4-C7-C8 -117°	6.79
4	O1-C2-O3-H12 0°; O1-C2-C4-N5 -140°; C2-C4-N5-Br6 178°; C2-C4-C7-C8 -110°	7.42
5	O1-C2-O3-H12 0°; O1-C2-C4-N5 -19°; C2-C4-N5-Br6 155°; C2-C4-C7-C8 -127°	7.49